Bond lengths and angles (computed, isolated molecules, atoms numbered as in the SMILES, hydrogens last):

**FCC(=S)CC(F)(F)F**

bond,length (Å)
F1-C2,1.383
C2-C3,1.507
C3=S4,1.615
C3-C5,1.506
C5-C6,1.512
C6-F7,1.335
C6-F8,1.339
C6-F9,1.335

angle,value (degrees)
F1-C2-C3,110.8
C2-C3-S4,120.3
C2-C3-C5,116.9
S4-C3-C5,122.8
C3-C5-C6,112.3
C5-C6-F7,111.9
C5-C6-F8,112.1
C5-C6-F9,110.4
F7-C6-F8,107.2
F7-C6-F9,107.6
F8-C6-F9,107.5

**FCC(=S)CC1CC1**

bond,length (Å)
F1-C2,1.387
C2-C3,1.506
C3=S4,1.620
C3-C5,1.501
C5-C6,1.514
C6-C7,1.500
C7-C8,1.504
C8-C6,1.504

angle,value (degrees)
F1-C2-C3,111.3
C2-C3-S4,119.4
C2-C3-C5,116.7
S4-C3-C5,123.7
C3-C5-C6,110.1
C5-C6-C7,119.3
C5-C6-C8,120.3
C7-C6-C8,60.1
C6-C7-C8,60.1
C7-C8-C6,59.8

**FCC(=S)CC1CCC1**

bond,length (Å)
F1-C2,1.385
C2-C3,1.507
C3=S4,1.621
C3-C5,1.495
C5-C6,1.526
C6-C7,1.545
C7-C8,1.545
C8-C9,1.544
C9-C6,1.544

angle,value (degrees)
F1-C2-C3,111.7
C2-C3-S4,118.8
C2-C3-C5,116.8
S4-C3-C5,124.1
C3-C5-C6,110.2
C5-C6-C7,118.6
C5-C6-C9,118.0
C7-C6-C9,88.2
C6-C7-C8,88.0
C7-C8-C9,88.2
C8-C9-C6,88.1

**FCC(=S)Cc1ccc(F)cc1**

bond,length (Å)
F1-C2,1.387
C2-C3,1.506
C3=S4,1.620
C3-C5,1.504
C5-C6,1.514
C6:C7,1.393
C7:C8,1.391
C8:C9,1.382
C9-F10,1.343
C9:C11,1.384
C11:C12,1.389
C12:C6,1.395

angle,value (degrees)
F1-C2-C3,111.1
C2-C3-S4,119.7
C2-C3-C5,116.3
S4-C3-C5,123.9
C3-C5-C6,109.8
C5-C6-C7,121.3
C5-C6-C12,119.7
C7-C6-C12,119.1
C6-C7-C8,120.8
C7-C8-C9,118.5
C8-C9-F10,118.9
C8-C9-C11,122.3
F10-C9-C11,118.8
C9-C11-C12,118.4

**FCC(=S)Cc1ccncc1**

bond,length (Å)
F1-C2,1.387
C2-C3,1.506
C3=S4,1.619
C3-C5,1.505
C5-C6,1.512
C6:C7,1.392
C7:C8,1.389
C8:N9,1.336
N9:C10,1.334
C10:C11,1.391
C11:C6,1.390

angle,value (degrees)
F1-C2-C3,111.0
C2-C3-S4,119.9
C2-C3-C5,116.1
S4-C3-C5,123.8
C3-C5-C6,109.7
C5-C6-C7,120.4
C5-C6-C11,122.0
C7-C6-C11,117.6
C6-C7-C8,119.0
C7-C8-N9,123.8
C8-N9-C10,116.7
N9-C10-C11,123.9
C10-C11-C6,118.9

**FCCC(=S)CF**

bond,length (Å)
F1-C2,1.388
C2-C3,1.516
C3-C4,1.502
C4=S5,1.617
C4-C6,1.505
C6-F7,1.389

angle,value (degrees)
F1-C2-C3,109.6
C2-C3-C4,112.4
C3-C4-S5,123.7
C3-C4-C6,116.5
S5-C4-C6,119.7
C4-C6-F7,110.9